Electron affinities of radicals (computed, gas phase, 298.15 K, machine-learned potential, ±0.03 eV)

| radical | anion | electron affinity (eV) |
| --- | --- | --- |
| CCc1cccc(N[CH]S(C)(=O)=O)c1 | CCc1cccc(N[CH-]S(C)(=O)=O)c1 | 1.803 |
| CCc1cccc([N]CS(C)(=O)=O)c1 | CCc1cccc([N-]CS(C)(=O)=O)c1 | 2.337 |
| CSc1cccc(C(=O)[CH]Cl)c1 | CSc1cccc(C(=O)[CH-]Cl)c1 | 2.379 |
| [CH2]S(=O)(=O)CNc1cccc(CC)c1 | [CH2-]S(=O)(=O)CNc1cccc(CC)c1 | 2.442 |
| [O]CCc1nnno1 | [O-]CCc1nnno1 | 2.606 |